## Tautomeric equilibria (calculated, isolated molecules, 298.15 K, machine-learned potential, ±0.5 kcal/mol)

| tautomer A | tautomer B | ΔH (A to B) (kcal/mol) | ΔG (A to B) (kcal/mol) | B at equilibrium (%) |
| --- | --- | --- | --- | --- |
| C#Cc1cccc(C(O)C=S)c1 | C#Cc1cccc(C(=O)CS)c1 | -14.1 | -14.6 | >99 |
| C#Cc1cccc(C(O)=CS)c1 | C#Cc1cccc(C(=O)CS)c1 | -5.5 | -5.8 | >99 |
| OC1=CC(F)CCN1c1ccccc1 | O=C1CC(F)CCN1c1ccccc1 | -19.4 | -19.4 | >99 |